**Reaction thermochemistry (calculated, isolated molecules, 298.15 K, ±4 kJ/mol)**

reaction,type,ΔH (kJ/mol),ΔG (kJ/mol)
CC(=O)Nc1cccc(NC(=O)CC(C)(C)C)c1 + ClCl -> CC(C)(C)CC(=O)Nc1cccc(NC(=O)CCl)c1 + Cl,chlorination of a saturated carbon,-113,-107
CC(=O)Nc1cccc(NC(=O)CC(F)(F)F)c1 + O -> CC(=O)O + Nc1cccc(NC(=O)CC(F)(F)F)c1,hydrolysis of the C(=O)-N bond,6,-1
CC(=O)Nc1cccc(NC(=O)CC=O)c1 + O -> CC(=O)Nc1cccc(NC(=O)CC(O)O)c1,hydration of the carbonyl group,-40,11
CC(=O)Nc1cccc(NC(=O)CCO)c1 + C -> CC(=O)Nc1cccc(NC(C)=O)c1 + CCO,exchange of groups with methane,22,8